# Computed bonds broken and formed (isolated molecules, 298.15 K, bond dissociation enthalpies in kJ/mol, ±2 kJ/mol)

CN1CCN(C#N)CC1 + CCl (chloromethane) -> CC (ethane) + N#CN1CCN(Cl)CC1; broken C-N in CN1CCN(C#N)CC1 339.6, C-Cl in CCl (chloromethane) 349.7; formed C-C in CC (ethane) 376.5, N-Cl in N#CN1CCN(Cl)CC1 238.8; ΔH 689.3 - 615.3 = 74.0 kJ/mol

CN1CCN(C)CC1 + O (water) -> CN1CCN(O)CC1 + C (methane); broken N-C in CN1CCN(C)CC1 338.1, O-H in O (water) 496.4; formed N-O in CN1CCN(O)CC1 265.2, C-H in C (methane) 438.0; ΔH 834.5 - 703.2 = 131.3 kJ/mol

CN1CCNCC1 + S (hydrogen sulfide) -> SN1CCNCC1 + C (methane); broken N-C in CN1CCNCC1 334.2, S-H in S (hydrogen sulfide) 380.5; formed N-S in SN1CCNCC1 251.8, C-H in C (methane) 438.0; ΔH 714.7 - 689.8 = 24.9 kJ/mol